Isomers (calculated, isolated molecules, 298.15 K, from a machine-learned potential, ±0.012 eV)

C4H4OS2

isomer,relative enthalpy (eV)
Oc1cscc1S,0.000
Sc1ccc(S)o1,0.543
Sc1cocc1S,0.576

C16H23NO

isomer,relative enthalpy (eV)
c1ccc(CC[C@@H]2CC[C@H]3CCOC[C@@H]3C2)nc1,0.000
c1ccc(CC[C@@H]2CC[C@H]3CCOC[C@H]3C2)nc1,0.110
c1ccc(CC[C@@H]2CC[C@@H]3CCOC[C@H]3C2)nc1,0.244
c1ccc(CC[C@@H]2CC[C@@H]3CCOC[C@@H]3C2)nc1,0.347

C9H17NSi

isomer,relative enthalpy (eV)
C[Si](C)(C)/N=C/C=C/C1CC1,0.000
C[Si](C)(C)/N=C/C=C\C1CC1,0.153
C[Si](C)(C)/N=C\C=C\C1CC1,0.190
C[Si](C)(C)/N=C\C=C/C1CC1,0.226